Geometry (computed, gas phase, Å, at the energy minimum)

33
C13H19N
H -3.191 -0.192 0.639
C -1.008 4.062 -0.097
H -1.007 5.132 -0.251
C -0.841 2.161 1.374
H 1.144 -4.038 -0.661
H 3.287 -3.120 -0.778
C -1.030 -0.212 0.524
H -0.707 1.759 2.371
H -2.568 -0.740 -0.916
H -1.316 1.162 -1.819
C -1.011 1.284 0.306
H -1.311 3.594 -2.171
H -0.863 -0.384 1.593
C -2.406 -0.777 0.163
H 2.590 -0.903 -1.575
H 1.574 -0.440 1.266
C 1.474 -0.341 0.179
N 1.209 -3.033 -0.740
H 3.579 -0.716 -0.127
H 1.522 0.725 -0.046
H 2.625 -2.768 0.827
H -0.820 -2.853 -0.374
H 0.169 -2.604 1.074
C -1.180 1.822 -0.972
H -0.023 -0.734 -1.307
H -0.707 4.202 2.023
C -1.178 3.197 -1.174
C 0.108 -2.414 -0.013
C 2.621 -1.082 -0.499
C -0.839 3.540 1.179
C 2.503 -2.575 -0.251
C 0.114 -0.904 -0.233
H -2.514 -1.812 0.485

Structure: C[C@H](c1ccccc1)[C@H]1CCCNC1

27
C11H12N2O2
C -1.606 -0.542 0.795
C 2.433 -0.114 1.378
H 4.281 0.858 0.965
H 1.860 0.170 3.442
H -5.885 -0.832 0.963
C 1.520 -0.024 2.432
H 0.154 0.273 -3.364
O -4.583 -0.850 -0.910
C -0.694 1.577 -1.879
N 0.214 -0.166 2.259
H -0.624 2.474 -2.492
C 0.702 -0.506 -0.070
C -4.182 -0.762 0.222
C -0.197 -0.404 1.005
H -1.708 1.186 -1.962
O -4.982 -0.756 1.300
H 4.425 -0.860 1.299
H 0.952 -1.485 -1.910
H -0.538 1.873 -0.841
C 0.271 -0.748 -1.485
C 0.326 0.536 -2.319
N 2.013 -0.355 0.136
H 4.133 0.270 2.631
H -0.738 -1.159 -1.507
C 3.904 0.050 1.590
C -2.789 -0.649 0.579
H 1.337 0.945 -2.257

Structure: CCCc1nc(C)cnc1C#CC(=O)O